# Enthalpies of homolysis of CC(=O)C1CCN(Br)CC1, computed (gas phase, 298.15 K, some bonds left out, from a machine-learned potential, ±0.02 eV)

| bond | radicals formed | enthalpy of homolysis (eV) |
| --- | --- | --- |
| C-C | [CH3] + O=[C]C1CCN(Br)CC1 | 3.657 |
| C-C | C[C]=O + BrN1CC[CH]CC1 | 3.561 |
| Br-N | CC(=O)C1CC[N]CC1 + [Br] | 2.129 |
| C-H | [CH2]C(=O)C1CCN(Br)CC1 + [H] | 4.165 |
| C-H | CC(=O)[C]1CCN(Br)CC1 + [H] | 3.868 |
| C-H | CC(=O)C1[CH]CN(Br)CC1 + [H] | 4.342 |